# Calculated reaction thermochemistry (gas phase, 298.15 K, ±2 to 4 kJ/mol)

reaction                                                                                                     heat of reaction (kJ/mol)
CC(=O)c1nn[nH]c1C + [H][H] → Cc1[nH]nnc1C(C)O                                                                -42.9
CC(=O)c1nn[nH]c1C + O → Cc1[nH]nnc1C(C)(O)O                                                                  -6.0
CC(=O)c1nn[nH]c1C + ClCl → CC(=O)c1nn[nH]c1CCl + Cl                                                          -109.6
CC(=O)c1nn[nH]c1C + CN → CN=C(C)c1nn[nH]c1C + O                                                              -3.3
CC(=O)c1nn[nH]c1C + NO → CC(=NO)c1nn[nH]c1C + O                                                              -41.9
CC(=O)c1nn[nH]c1C + CO → COC(C)(O)c1nn[nH]c1C                                                                -25.2
CC(=O)c1nn[nH]c1C + ClCl → Cc1[nH]nnc1C(=O)CCl + Cl                                                          -100.9
CC(=O)c1nncnc1CC(O)F + NO → CC(=NO)c1nncnc1CC(O)F + O                                                        -50.7
CC(=O)c1nncnc1CC(O)F + C → CC(=O)c1nncnc1C + CC(O)F                                                          11.5
CC(=O)c1nncnc1CC(O)F + C → CCc1ncnnc1C(C)=O + OCF                                                            41.2
CC(=O)c1nncnc1CC(O)F + O → CC(O)(O)c1nncnc1CC(O)F                                                            -22.4
CC(=O)c1nncnc1CC(O)F + CN → CN=C(C)c1nncnc1CC(O)F + O                                                        -8.9
CC(=O)c1nncnc1CC(O)F + ClCl → CC(=O)c1nncnc1C(Cl)C(O)F + Cl                                                  -99.8
CC(=O)c1nncnc1CC(O)F → CC(=O)c1nncnc1C=CF + O                                                                84.3
CC(=O)c1nncnc1CC(O)F + O[N+](=O)[O-] → CC(=O)c1nnc([N+](=O)[O-])nc1CC(O)F + O                                -86.9
CC(=O)c1nncnc1OC(=O)O + CO → COC(C)(O)c1nncnc1OC(=O)O                                                        -46.4
CC(=O)c1nncnc1OC(=O)O + NO → CC(=NO)c1nncnc1OC(=O)O + O                                                      -49.6
CC(=O)c1nncnc1OC(=O)O + [H][H] → CC(O)c1nncnc1OC(=O)O                                                        -72.0
CC(=O)c1nncnc1OC(=O)O + O[N+](=O)[O-] → CC(=O)c1nnc([N+](=O)[O-])nc1OC(=O)O + O                              -84.4
CC(=O)c1nncnc1OC(=O)O + O → CC(O)(O)c1nncnc1OC(=O)O                                                          -26.4
CC(=O)c1nncnc1OC(=O)O + CN → CN=C(C)c1nncnc1OC(=O)O + O                                                      -11.1
CC(=O)c1nncnc1OC(=O)O + C#N → CC(O)(C#N)c1nncnc1OC(=O)O                                                      -40.9
CC(=O)c1nncnc1OC(=O)O + ClCl → CC(=O)c1nnc(Cl)nc1OC(=O)O + Cl                                                -116.4
CC(=O)c1nnn[nH]1 + [H][H] → CC(O)c1nnn[nH]1                                                                  -62.2
CC(=O)c1nnn[nH]1 + NO → CC(=NO)c1nnn[nH]1 + O                                                                -55.0
CC(=O)c1nnn[nH]1 + C#N → CC(O)(C#N)c1nnn[nH]1                                                                -24.4
CC(=O)c1nnn[nH]1 + ClCl → O=C(CCl)c1nnn[nH]1 + Cl                                                            -94.3
CC(=O)c1nnn[nH]1 + CO → COC(C)(O)c1nnn[nH]1                                                                  -35.8
CC(=O)c1nnn[nH]1 + O → CC(O)(O)c1nnn[nH]1                                                                    -14.8
CC(=O)c1nnn[nH]1 + CN → CN=C(C)c1nnn[nH]1 + O                                                                6.0
CC(=O)c1nnn[nH]1 + C → CC + O=Cc1nnn[nH]1                                                                    50.5
CC(=O)c1nsc(S(=O)(=O)Nc2nnc[nH]2)n1 + CO → COC(C)(O)c1nsc(S(=O)(=O)Nc2nnc[nH]2)n1                            -39.7
CC(=O)c1nsc(S(=O)(=O)Nc2nnc[nH]2)n1 + CN → CN=C(C)c1nsc(S(=O)(=O)Nc2nnc[nH]2)n1 + O                          -18.6
CC(=O)c1nsc(S(=O)(=O)Nc2nnc[nH]2)n1 + C#N → CC(O)(C#N)c1nsc(S(=O)(=O)Nc2nnc[nH]2)n1                          -40.1
CC(=O)c1nsc(S(=O)(=O)Nc2nnc[nH]2)n1 + O[N+](=O)[O-] → CC(=O)c1nsc(S(=O)(=O)Nc2nnc([N+](=O)[O-])[nH]2)n1 + O  -85.9
CC(=O)c1nsc(S(=O)(=O)Nc2nnc[nH]2)n1 + [H][H] → CC(O)c1nsc(S(=O)(=O)Nc2nnc[nH]2)n1                            -73.8
CC(=O)c1nsc(S(=O)(=O)Nc2nnc[nH]2)n1 + ClCl → O=C(CCl)c1nsc(S(=O)(=O)Nc2nnc[nH]2)n1 + Cl                      -94.2
CC(=O)c1nsc(S(=O)(=O)Nc2nnc[nH]2)n1 + C → CC=O + Cc1nsc(S(=O)(=O)Nc2nnc[nH]2)n1                              14.9
CC(=O)c1nsc(S(=O)(=O)Nc2nnc[nH]2)n1 + NO → CC(=NO)c1nsc(S(=O)(=O)Nc2nnc[nH]2)n1 + O                          -57.4